# Computed heats of reaction (gas phase, 298.15 K, ±0.5 kcal/mol)

| reaction | type | heat of reaction (kcal/mol) |
| --- | --- | --- |
| O=C(O)CBr + Cl ⇌ O=C(O)CCl + Br | exchange of bromine for chlorine | 2.0 |
| O=C(O)CCl + ClCl ⇌ O=C(O)C(Cl)Cl + Cl | chlorination of a saturated carbon | -23.0 |
| O=C(O)COC(F)(F)F + CN ⇌ CNC(=O)COC(F)(F)F + O | condensation of the acid with methylamine | -10.8 |
| C=CCC(=O)OC(C)=O + O ⇌ C=CCC(=O)O + CC(=O)O | hydrolysis of the C(=O)-O bond | -10.2 |